# Calculated tautomeric equilibria (gas phase, 298.15 K, ±0.02 eV)

tautomer A: tautomer B, ΔH (A to B) (eV), ΔG (A to B) (eV), B at equilibrium (%)
NC(=O)c1cc(S)n[nH]1: NC(=O)c1cc(S)[nH]n1, -0.043, -0.015, 64
NC(=O)c1cc(S)n[nH]1: NC(=O)C1=NNC(=S)C1, 0.343, 0.383, <1
NC(=O)c1cc(S)n[nH]1: N=C(O)C1CC(=S)N=N1, 1.858, 1.915, <1
NC(=O)c1cc(S)n[nH]1: NC(O)=C1C=C(S)N=N1, 1.037, 1.083, <1
CC(C)(C)C1CCCC(C(N)=O)N1: CC(C)(C)C1CCCC(=C(N)O)N1, 1.056, 1.045, <1
CC(C)(C)C1CCCC(C(N)=O)N1: CC(C)(C)C1CCCC(C(=N)O)N1, 0.546, 0.562, <1
COC(=O)c1nc(-c2ccccc2)c[nH]1: COC(=O)c1ncc(-c2ccccc2)[nH]1, 0.040, 0.041, 17
COC(=O)c1nc(-c2ccccc2)c[nH]1: COC(O)=C1N=CC(c2ccccc2)=N1, 0.977, 1.004, <1
COC(=O)c1nc(-c2ccccc2)c[nH]1: COC(=O)C1N=CC(c2ccccc2)=N1, 0.925, 0.921, <1
C=CC(OC(=O)CC(F)(F)F)c1ccc(Cl)cc1: C=CC(OC(O)=CC(F)(F)F)c1ccc(Cl)cc1, 0.979, 0.984, <1